# Bond dissociation enthalpies of CCN(C)C=CCN (computed, isolated molecules, 298.15 K, ±0.5 kcal/mol)

bond: radicals formed, bond dissociation enthalpy (kcal/mol)
C-H: CCN(C)C=[C]CN + hydrogen atom ([H]), 111.1
C-H: CCN(C)[C]=CCN + hydrogen atom ([H]), 106.5
C-H: [CH2]CN(C)C=CCN + hydrogen atom ([H]), 101.8
N-H: CCN(C)C=CC[NH] + hydrogen atom ([H]), 100.4
C-N: CC[N]C + [CH]=CCN, 95.2
C-C: [CH]=CN(C)CC + [CH2]N, 94.4
C-H: [CH2]N(C=CCN)CC + hydrogen atom ([H]), 90.9
C-H: C[CH]N(C)C=CCN + hydrogen atom ([H]), 90.5
C-C: methyl radical ([CH3]) + [CH2]N(C)C=CCN, 80.3
C-H: CCN(C)C=C[CH]N + hydrogen atom ([H]), 78.6
C-N: [CH2]C=CN(C)CC + amino radical ([NH2]), 69.2
C-N: ethyl radical ([CH2]C) + C[N]C=CCN, 67.9
C-N: CC[N]C=CCN + methyl radical ([CH3]), 67.8